Relaxed molecules: calculated positions (Å); atoms in the order of the SMILES, hydrogens last

C=CC(=N)CCO:

{"atoms": ["C", "C", "C", "N", "C", "C", "O", "H", "H", "H", "H", "H", "H", "H", "H", "H"],
 "positions": [[1.301, -1.769, -1.297], [0.751, -1.67, -0.084], [0.015, -0.497, 0.414], [-0.47, -0.451, 1.6], [-0.161, 0.693, -0.491], [-1.059, 1.771, 0.09], [-0.53, 2.342, 1.267], [1.238, -0.966, -2.018], [1.833, -2.661, -1.595], [0.839, -2.497, 0.614], [-0.279, -1.318, 2.101], [-0.571, 0.352, -1.446], [0.825, 1.114, -0.704], [-1.161, 2.581, -0.63], [-2.054, 1.354, 0.275], [-0.516, 1.62, 1.906]]}

C[C@@](N)(C#N)[C@@H]1CO1:

{"atoms": ["C", "C", "N", "C", "N", "C", "C", "O", "H", "H", "H", "H", "H", "H", "H", "H"],
 "positions": [[0.481, -1.5, -0.668], [0.461, -0.184, 0.102], [1.179, -0.346, 1.359], [1.052, 0.879, -0.747], [1.544, 1.689, -1.411], [-0.965, 0.176, 0.459], [-1.752, 1.171, -0.262], [-1.157, 1.473, 1.009], [1.506, -1.793, -0.887], [-0.06, -1.405, -1.608], [0.02, -2.273, -0.056], [2.149, -0.576, 1.186], [1.159, 0.524, 1.878], [-1.471, -0.62, 0.995], [-1.315, 1.695, -1.101], [-2.831, 1.091, -0.248]]}